**Calculated hydrogenation of the C=C bond with [H][H] by substituent (gas phase, 298.15 K, machine-learned potential, ±2 kJ/mol)**

substituent,molecule,product,reaction enthalpy (kJ/mol)
hydroxy,C#CCC1=CC(O)C1,C#CCC1CC(O)C1,-138.2
chloro,C#CCC1=CC(Cl)C1,C#CCC1CC(Cl)C1,-137.5
2-thienyl,C#CCC1=CC(c2cccs2)C1,C#CCC1CC(c2cccs2)C1,-135.8
cyanomethyl,C#CCC1=CC(CC#N)C1,C#CCC1CC(CC#N)C1,-135.6
difluoromethyl,C#CCC1=CC(C(F)F)C1,C#CCC1CC(C(F)F)C1,-135.1
H,C#CCC1=CCC1,C#CCC1CCC1,-132.7